# Computed enthalpies of isomers (gas phase, 298.15 K)

## C14H23N4OPS (±0.013 eV)

isomer,relative enthalpy (eV)
CC(=O)[C@H]1CC[C@@H](N(C)c2nncc(P(C)C)n2)[C@@H](C)S1,0.189
CC(=O)[C@H]1CC[C@H](N(C)c2nncc(P(C)C)n2)[C@H](C)S1,0.073
CC(=O)[C@H]1CC[C@@H](N(C)c2nncc(P(C)C)n2)[C@H](C)S1,0.092
CC(=O)[C@H]1CC[C@H](N(C)c2nncc(P(C)C)n2)[C@@H](C)S1,0.000

## C10H13N (±0.009 eV)

isomer,relative enthalpy (eV)
CC/C=N/Cc1ccccc1,0.000
CC/C=N\Cc1ccccc1,0.154

## C5H13N3O2S (±0.009 eV)

isomer,relative enthalpy (eV)
C[C@H]1CNCN[C@H]1S(N)(=O)=O,0.081
C[C@H]1CNCN[C@@H]1S(N)(=O)=O,0.000

## C11H20O2Si (±0.01 eV)

isomer,relative enthalpy (eV)
C[Si](C)(C)/C=C/C(=O)OCC1CCC1,0.000
C[Si](C)(C)/C=C\C(=O)OCC1CCC1,0.022

## C11H18N2O3 (±0.03 eV)

isomer,relative enthalpy (eV)
CC(=O)[C@H]1CCC[C@@H]2NCC[C@H]([N+](=O)[O-])[C@H]21,1.422
COC(=O)[C@H]1C[C@H]2CNC[C@H]2C[C@@H]1/C=N/O,0.753
C=C/C(=N\O)[C@]12N[C@H](C(C)C)C[C@H]1OCO2,1.717
C[C@H](CN1CCCC1)[C@@H](O)c1ocnc1O,0.000

## C14H26N2OS (±0.012 eV)

isomer,relative enthalpy (eV)
CN1CCC[C@H]1O[C@@H]1SC[C@H]2CNCCCC[C@H]21,0.063
CN1CCC[C@H]1O[C@H]1SC[C@@H]2CNCCCC[C@H]21,0.001
CN1CCC[C@H]1O[C@H]1SC[C@H]2CNCCCC[C@H]21,0.112
CN1CCC[C@H]1O[C@H]1SC[C@@H]2CNCCCC[C@@H]21,0.000